## Computed geometry (gas phase, Å, at the energy minimum)

### CC(C)(C)c1ccncc1N, C9H14N2

Rotational constants (GHz): 1.798, 0.933, 0.712

25
CC(C)(C)c1ccncc1N
C -0.464 2.220 -0.130
C -0.577 0.775 0.361
C -0.267 0.802 1.865
C -2.024 0.332 0.108
C 0.399 -0.147 -0.369
C 1.306 0.355 -1.304
C 2.187 -0.477 -1.979
N 2.234 -1.795 -1.784
C 1.383 -2.287 -0.891
C 0.454 -1.538 -0.160
N -0.414 -2.244 0.683
H -1.201 2.827 0.396
H -0.667 2.297 -1.197
H 0.520 2.643 0.070
H -0.372 -0.163 2.357
H -0.946 1.494 2.365
H 0.754 1.144 2.034
H -2.211 -0.698 0.399
H -2.260 0.420 -0.953
H -2.706 0.979 0.661
H 1.335 1.411 -1.523
H 2.879 -0.069 -2.703
H 1.423 -3.360 -0.732
H -0.697 -1.758 1.514
H -0.068 -3.163 0.912

### C=C[C@@H](OC(=O)CCc1ccccc1)[Si](C)(C)C, C15H22O2Si

Rotational constants (GHz): 0.540, 0.268, 0.216

40
C=C[C@@H](OC(=O)CCc1ccccc1)[Si](C)(C)C
C 0.066 2.794 -3.278
C 0.125 2.648 -1.954
C -0.182 1.374 -1.244
O 0.854 1.102 -0.255
C 1.865 0.312 -0.654
O 1.957 -0.173 -1.753
C 2.856 0.082 0.458
C 3.136 -1.415 0.624
C 1.897 -2.174 1.014
C 1.467 -2.196 2.342
C 0.302 -2.862 2.704
C -0.453 -3.518 1.737
C -0.035 -3.502 0.412
C 1.130 -2.833 0.053
Si -1.814 1.402 -0.268
C -3.202 1.624 -1.494
C -1.959 -0.226 0.626
C -1.761 2.822 0.940
H -0.156 1.953 -3.922
H 0.241 3.751 -3.747
H 0.367 3.498 -1.325
H -0.193 0.551 -1.962
H 2.472 0.512 1.381
H 3.775 0.605 0.189
H 3.529 -1.802 -0.315
H 3.905 -1.543 1.386
H 2.056 -1.693 3.100
H -0.013 -2.873 3.738
H -1.359 -4.038 2.015
H -0.616 -4.012 -0.345
H 1.450 -2.814 -0.981
H -3.098 2.560 -2.043
H -4.168 1.636 -0.986
H -3.220 0.809 -2.220
H -2.869 -0.261 1.228
H -1.108 -0.387 1.289
H -1.988 -1.061 -0.076
H -1.690 3.782 0.427
H -0.903 2.728 1.606
H -2.663 2.840 1.555

### O=C(O)c1cccnc1OS(=O)(=O)O, C6H5NO6S

Rotational constants (GHz): 1.017, 0.519, 0.369

19
O=C(O)c1cccnc1OS(=O)(=O)O
O -2.531 -1.258 1.950
C -1.452 -0.767 1.737
O -0.615 -0.386 2.704
C -0.953 -0.522 0.351
C -1.854 -0.758 -0.683
C -1.483 -0.533 -2.000
C -0.200 -0.081 -2.246
N 0.690 0.132 -1.271
C 0.321 -0.075 -0.016
O 1.269 0.110 0.950
S 2.352 1.304 0.765
O 3.192 1.200 1.885
O 1.621 2.477 0.464
O 3.133 0.812 -0.480
H -1.059 -0.588 3.538
H -2.841 -1.108 -0.421
H -2.170 -0.701 -2.814
H 0.146 0.116 -3.251
H 2.435 0.626 -1.160

### COC(=O)c1ccccc1CN, C9H11NO2

Rotational constants (GHz): 1.305, 0.806, 0.520

23
COC(=O)c1ccccc1CN
C 3.585 -0.667 0.459
O 2.342 -0.023 0.756
C 1.317 -0.415 -0.018
O 1.439 -1.261 -0.874
C 0.061 0.316 0.298
C 0.148 1.547 0.955
C -0.992 2.284 1.236
C -2.236 1.780 0.878
C -2.325 0.549 0.241
C -1.192 -0.204 -0.071
C -1.390 -1.518 -0.796
N -1.169 -1.471 -2.239
H 4.300 -0.249 1.158
H 3.882 -0.461 -0.566
H 3.496 -1.741 0.594
H 1.120 1.921 1.238
H -0.910 3.238 1.736
H -3.135 2.340 1.098
H -3.297 0.152 -0.022
H -2.416 -1.841 -0.621
H -0.734 -2.282 -0.387
H -0.190 -1.279 -2.407
H -1.703 -0.715 -2.647

### C#CCCOC(=O)OCc1ccc(C#N)cc1, C13H11NO3

Rotational constants (GHz): 0.702, 0.224, 0.185

28
C#CCCOC(=O)OCc1ccc(C#N)cc1
C 1.536 2.885 4.673
C 1.173 2.050 3.884
C 0.775 1.013 2.937
C 1.886 -0.014 2.775
O 1.455 -1.095 1.935
C 1.519 -0.849 0.629
O 1.902 0.170 0.115
O 1.092 -1.936 -0.014
C 1.032 -1.794 -1.447
C -0.221 -1.081 -1.867
C -0.186 0.258 -2.248
C -1.352 0.915 -2.617
C -2.566 0.227 -2.598
C -3.774 0.900 -2.980
N -4.750 1.442 -3.289
C -2.612 -1.115 -2.214
C -1.439 -1.760 -1.853
H 1.843 3.629 5.365
H 0.553 1.461 1.968
H -0.126 0.512 3.292
H 2.777 0.445 2.353
H 2.125 -0.479 3.726
H 1.039 -2.816 -1.814
H 1.919 -1.269 -1.793
H 0.756 0.788 -2.240
H -1.330 1.952 -2.916
H -3.557 -1.638 -2.206
H -1.469 -2.800 -1.554